Heats of reaction (calculated, isolated molecules, 298.15 K, ±1.2 kcal/mol):

reaction	type	reaction enthalpy (kcal/mol)	Gibbs energy of reaction (kcal/mol)
COc1ncc(Cl)c(S(=O)(=O)c2cc(Cl)c3ccccc3c2)n1 + Cl (hydrogen chloride) → COc1ncc(Cl)c(S(=O)(=O)c2ccc3ccccc3c2)n1 + ClCl (chlorine)	reverse of the chlorination of the aromatic ring	28.5	27.7